Tautomers, computed (gas phase, 298.15 K, from a machine-learned potential, ±0.016 eV)

| tautomer A | tautomer B | ΔH (A to B) (eV) | ΔG (A to B) (eV) | B at equilibrium (%) |
| --- | --- | --- | --- | --- |
| COc1ccc(N)nn1 | COc1ccc(=N)[nH]n1 | 0.366 | 0.358 | <1 |
| NC(O)C[N+](=O)[O-] | NC(O)C=[N+]([O-])O | 0.517 | 0.508 | <1 |
| CS(=O)(=O)CC(=O)Cl | CS(=O)(=O)C=C(O)Cl | 0.409 | 0.442 | <1 |
| CC(S)=CN | CC(S)C=N | 0.070 | 0.074 | 5 |
| CC(S)=CN | CC(=S)CN | 0.267 | 0.250 | <1 |
| CC(S)=CN | C=C(S)CN | 0.295 | 0.308 | <1 |
| Cc1cnc(S)nc1 | Cc1cnc(=S)[nH]c1 | 0.320 | 0.339 | <1 |
| CC(=O)CCS(N)(=O)=O | C=C(O)CCS(N)(=O)=O | 0.523 | 0.568 | <1 |
| CC(=O)CCS(N)(=O)=O | CC(O)=CCS(N)(=O)=O | 0.320 | 0.330 | <1 |